## Bond dissociation enthalpy by substituent, computed (isolated molecules, 298.15 K, from a machine-learned potential, ±0.02 eV)

| substituent | molecule | product | bond dissociation enthalpy (eV) |
| --- | --- | --- | --- |
| 2-thienyl | C=CCOCOCc1cccs1 | C=CCOCO[CH]c1cccs1 + [H] | 3.608 |
| 2-furyl | C=CCOCOCc1ccco1 | C=CCOCO[CH]c1ccco1 + [H] | 3.707 |
| ethynyl | C#CCOCOCC=C | C#C[CH]OCOCC=C + [H] | 3.736 |
| mercapto | C=CCOCOCS | C=CCOCO[CH]S + [H] | 4.107 |
| difluoromethyl | C=CCOCOCC(F)F | C=CCOCO[CH]C(F)F + [H] | 4.163 |
| H | C=CCOCOC | [CH2]OCOCC=C + [H] | 4.210 |
| methylsulfonyl | C=CCOCOCS(C)(=O)=O | C=CCOCO[CH]S(C)(=O)=O + [H] | 4.224 |
| acetoxy | C=CCOCOCOC(C)=O | C=CCOCO[CH]OC(C)=O + [H] | 4.285 |

| substituent | molecule | product | bond dissociation enthalpy (eV) |
| --- | --- | --- | --- |
| phenyl | O=C(Cc1ccccc1)CP(=O)(O)O | O=[C]CP(=O)(O)O + [CH2]c1ccccc1 | 3.270 |
| methylthio | CSCC(=O)CP(=O)(O)O | [CH2]SC + O=[C]CP(=O)(O)O | 3.490 |
| acetyl | CC(=O)CC(=O)CP(=O)(O)O | [CH2]C(C)=O + O=[C]CP(=O)(O)O | 3.623 |
| trifluoromethyl | O=C(CC(F)(F)F)CP(=O)(O)O | O=[C]CP(=O)(O)O + [CH2]C(F)(F)F | 3.700 |
| acetamido | CC(=O)NCC(=O)CP(=O)(O)O | [CH2]NC(C)=O + O=[C]CP(=O)(O)O | 3.703 |
| tert-butyl | CC(C)(C)CC(=O)CP(=O)(O)O | [CH2]C(C)(C)C + O=[C]CP(=O)(O)O | 3.812 |
| H | CC(=O)CP(=O)(O)O | [CH3] + O=[C]CP(=O)(O)O | 3.821 |
| isopropyl | CC(C)CC(=O)CP(=O)(O)O | [CH2]C(C)C + O=[C]CP(=O)(O)O | 3.822 |